Calculated electron affinities of radicals (gas phase, 298.15 K, ±0.02 eV):

radical: anion; electron affinity (eV)
- CN1CC[C](C(N)=O)C1: CN1CC[C-](C(N)=O)C1; 1.356
- CN1CCC(C([NH])=O)C1: CN1CCC(C([NH-])=O)C1; 2.934